Computed electron affinities of radicals (gas phase, 298.15 K, ±0.02 eV):

radical: anion | electron affinity (eV)
[CH2]C(=O)CC=CC(C)C: [CH2-]C(=O)CC=CC(C)C | 1.956
CC(=O)[CH]C=CC(C)C: CC(=O)[CH-]C=CC(C)C | 1.733